**Computed electron affinities of radicals (isolated molecules, 298.15 K, ±0.02 eV)**

| radical | anion | electron affinity (eV) |
| --- | --- | --- |
| [CH2]C(=O)C=C | C=CC([CH2-])=O | 2.020 |
| [NH]C(=O)c1cccc(CCBr)c1 | [NH-]C(=O)c1cccc(CCBr)c1 | 3.221 |